Geometry of O=[N+]([O-])c1cc(C(F)F)cc2nccnc12, C9H5F2N3O2 (calculated, gas phase, Å, at the energy minimum)

21
C9H5F2N3O2
O 0.3921 -3.2331 -1.4376
F 3.1344 2.2925 0.5140
C 1.6251 0.5837 -0.0612
H -3.5446 1.2536 2.0862
C 3.0372 1.0937 -0.1029
N -2.2200 -1.0230 0.0045
C -0.9824 -0.4655 -0.0356
H 0.8795 2.0835 1.2756
C 0.0450 -1.0564 -0.8095
N -0.2635 -2.2210 -1.6410
F 3.4225 1.2637 -1.3952
C -0.6526 0.6826 0.7181
N -1.5883 1.3083 1.4862
C 1.3187 -0.5718 -0.8176
C 0.6634 1.2013 0.6923
H 3.7504 0.4152 0.3650
H -4.0889 -0.8295 0.8131
O -1.1281 -2.0828 -2.4871
C -2.7821 0.7709 1.4884
H 2.0769 -1.0612 -1.4125
C -3.0948 -0.4049 0.7568

Rotational constants (GHz): 0.722, 0.435, 0.284